## Geometry (calculated, isolated molecules, Å, at the energy minimum)

43
C14H25NO2S
H -2.068 -1.873 -0.643
C -0.230 3.903 -0.011
H 2.216 0.534 1.932
H -1.464 -1.448 3.097
H 0.575 4.581 0.262
C -0.379 0.184 -1.142
H 0.651 -2.918 -0.044
C 2.176 -1.756 -0.902
H -0.425 0.168 1.676
H -1.554 1.429 0.217
H 0.546 0.345 -1.701
H 0.713 -3.439 -2.406
H -1.108 -0.170 -1.874
H 2.343 -0.887 -1.540
H 1.010 2.512 -1.024
C 0.148 -2.566 -2.082
C -0.896 -2.245 2.611
C -0.176 -0.948 -0.115
H -1.034 3.952 0.717
H 0.252 -1.806 -2.857
O -0.034 4.524 -2.237
C 0.693 -2.078 -0.738
O -1.977 4.754 -1.300
C 0.287 2.484 -0.204
H 2.665 -1.588 0.056
C 1.546 0.653 1.078
C -1.563 -1.518 0.257
H 2.143 0.482 0.186
H -1.059 -3.524 0.896
H 1.864 2.773 1.211
H -2.588 -2.929 1.504
H -0.901 -2.855 -2.033
C 1.025 2.087 1.073
H -2.175 -0.694 0.639
C 0.402 -0.365 1.197
S 0.805 -1.664 2.404
N -0.795 4.443 -1.285
H 0.364 2.224 1.936
H -1.415 2.027 -1.413
C -1.555 -2.640 1.296
H -0.852 -3.090 3.296
H 2.673 -2.602 -1.376
C -0.851 1.544 -0.613
SMILES: CC(C)[C@@]12CCCS[C@H]1CC[C@H](C[N+](=O)[O-])CC2

27
C8H15BrN2O
H 0.968 -1.244 1.061
H 1.763 1.689 1.371
H 1.965 -1.076 -1.213
H -0.843 2.222 -0.420
H 3.165 -0.811 0.052
C 2.266 -0.404 -0.411
H -1.066 1.811 -2.799
C 1.583 0.682 1.753
C -1.475 -0.184 0.626
Br -0.726 -2.578 -0.964
H -1.872 -0.607 -2.603
H -1.390 -0.548 2.597
H 2.504 0.335 2.221
H -2.474 -2.635 1.510
H 2.532 0.559 -0.850
C -0.609 1.022 -2.206
C -0.140 1.497 -0.830
H 0.236 0.600 -2.763
H 0.816 0.749 2.525
H 0.845 1.960 -0.868
C 1.161 -0.260 0.631
N -1.609 0.007 -1.848
C -1.074 -0.704 -0.721
H -2.285 0.540 0.595
N -1.420 -1.082 1.737
O -2.691 -1.751 1.819
C -0.133 0.210 -0.000
SMILES: CC(C)[C@@]12CCN[C@]1(Br)[C@H]2NO

52
C18H29N3S2
C 2.426 -1.223 -0.970
C 2.138 2.478 4.235
H -1.654 -1.316 3.072
C -1.440 -0.449 2.442
H 2.987 -1.291 -1.904
C -1.165 -0.406 -2.418
N 1.714 0.662 2.721
H 2.657 -0.263 -0.511
H 2.471 2.551 2.096
H 0.442 -1.218 -0.237
H 2.801 -2.000 -0.304
S -0.051 1.412 -0.115
C -2.637 1.178 0.810
C -1.981 -0.364 -1.145
N -1.454 -1.486 -3.351
C 0.835 -0.655 -3.646
H -1.398 0.516 -2.969
C 0.368 -0.369 -2.205
C -2.740 -0.011 1.764
C 0.924 -1.411 -1.196
N -0.351 2.509 4.905
C -1.800 0.995 -0.463
H -1.704 -1.181 -0.475
H -0.392 -3.146 -1.448
C -0.338 -1.431 -4.312
H -1.425 -2.369 -2.862
H -0.668 -0.909 -5.210
H -0.052 -2.440 -4.608
H -3.041 -0.485 -1.387
C 0.688 1.052 -1.735
H -3.652 1.419 0.485
C 2.604 1.833 2.912
H 2.304 3.551 4.259
H -0.713 -0.775 1.696
C -0.800 0.623 3.265
H 1.767 -1.217 -3.677
C 0.500 1.030 3.313
H -2.274 2.054 1.353
H 0.987 -3.127 -2.556
H 1.616 0.394 1.750
H 1.210 -3.515 -0.857
H 2.647 2.027 5.089
H 1.754 1.240 -1.621
H -3.170 -0.868 1.243
H -2.129 1.756 -1.175
S -1.657 1.606 4.412
H 3.644 1.518 2.939
C 0.658 -2.876 -1.546
C 0.690 2.087 4.236
H 0.306 1.770 -2.464
H 1.008 0.284 -4.174
H -3.460 0.259 2.541
SMILES: CC(C)[C@@]12CCN[C@H]1C[C@@H](CCCc1snc3c1NCC3)SC2

52
C18H29N3S2
H -2.869 0.965 0.139
H -0.741 -2.019 0.694
H -4.938 -0.567 1.773
H 0.802 -1.777 -2.854
N 2.989 2.318 -1.021
H 3.602 3.886 0.268
H -5.235 0.637 0.532
H 5.976 2.449 0.428
H -1.187 -1.719 -1.753
H -2.419 2.235 2.140
H -4.157 2.197 1.903
C -1.352 -0.924 -1.019
H -0.852 0.902 2.603
H -3.426 1.162 3.122
H 3.664 2.272 0.996
H 1.038 -1.783 -0.277
C -1.664 -1.537 0.330
H 2.380 -2.167 -2.196
N -2.759 -2.497 0.340
C 2.283 -0.235 -3.124
H 0.028 -0.523 2.063
H 2.076 2.030 -0.695
C 3.836 2.842 0.078
S 5.103 -0.393 -2.838
C -2.039 -0.532 1.434
C 3.545 0.295 -2.520
C -4.543 -0.144 0.848
C -2.485 -1.519 2.528
C -3.163 0.476 1.068
C 5.291 2.632 -0.395
H -2.201 -0.338 -1.371
H -2.631 -3.658 2.134
N 5.972 0.633 -1.866
C 1.199 -0.910 -0.912
C -0.081 -0.061 -0.954
C -0.740 0.199 1.780
C 5.123 1.461 -1.316
H -4.525 -0.927 0.095
H 5.647 3.497 -0.957
H -2.490 -3.358 -0.115
S -0.155 1.190 0.375
C 1.648 -1.363 -2.300
H 2.488 -0.601 -4.132
H -1.616 -1.832 3.110
C 3.751 1.320 -1.641
C -3.287 1.579 2.122
H -3.200 -1.082 3.222
H -0.050 0.569 -1.846
C -3.074 -2.729 1.766
H -4.153 -2.801 1.896
H 2.007 -0.342 -0.447
H 1.582 0.595 -3.238
SMILES: CC(C)[C@@]12CCN[C@H]1C[C@H](CCCc1snc3c1NCC3)SC2

51
C19H27ClN2OS
O 0.473 -0.759 -0.339
H 2.800 -1.795 -3.645
C 0.737 1.911 -2.962
H 0.796 -2.403 -2.406
H 0.050 -3.057 0.602
S 1.951 1.459 0.056
C -0.109 -0.524 -2.981
H 0.097 1.525 -5.008
H 2.495 -1.255 -0.999
N 3.039 -0.565 -1.502
C -2.867 -0.764 5.213
C 0.644 0.568 -0.828
C -2.079 -1.916 4.597
N 2.034 -1.136 -3.622
C 2.288 -0.088 -2.662
C -1.274 -0.228 2.882
C 0.964 1.916 -4.475
C 0.748 -1.746 -3.282
C 3.401 0.503 -0.621
H -0.506 -0.124 -3.912
Cl -2.834 1.827 6.047
H 0.371 -2.324 -4.125
H -2.749 1.264 3.311
H -0.697 3.496 -3.244
H 1.826 1.324 -4.776
C -0.159 -0.941 0.860
H 4.026 1.216 -1.158
H 3.946 0.119 0.236
H -2.730 -2.780 4.462
H -3.791 -0.590 4.657
H -0.269 1.130 -0.633
H -1.437 1.929 -2.939
H -0.945 -0.757 -2.325
C -0.604 2.579 -2.662
C -1.796 0.916 3.720
H -3.138 -0.994 6.242
H -1.076 -3.597 2.737
H 2.920 0.689 -3.103
C -0.321 -2.273 1.248
H -0.715 2.853 -1.613
H 1.114 2.941 -4.813
C -2.028 0.495 5.157
H -1.297 -2.226 5.297
C -0.953 -2.563 2.441
H -0.490 1.114 1.418
C -1.438 -1.553 3.279
C -0.630 0.075 1.676
H -1.079 0.338 5.669
C 0.871 0.495 -2.348
H 1.523 2.517 -2.504
H -1.105 1.758 3.679
SMILES: CC(C)[C@@]12CCN[C@@H]1NCS[C@@H]2Oc1ccc2c(c1)C[C@@H](Cl)CC2

46
C18H26ClN
H -3.944 0.387 -1.598
C 4.123 -0.047 -0.733
C 3.149 -0.423 0.185
C 4.592 1.262 -0.755
H -3.399 -2.365 1.650
C 1.538 0.107 2.060
H 1.685 -0.925 2.383
H 0.685 -2.450 0.959
C -1.407 1.480 0.019
H 2.724 2.528 1.776
H -1.165 2.004 -0.905
H -1.302 -3.405 1.721
H 0.083 -0.969 -2.424
C -2.689 -0.567 0.716
C -3.061 0.433 -2.233
C -0.700 -0.240 -2.626
C -0.220 -0.614 0.282
H 4.451 3.205 0.149
H -2.782 1.482 -2.343
C -0.265 -2.111 0.542
H -0.257 0.756 -2.555
C -0.239 1.637 1.007
H 0.543 -0.418 -0.474
H -0.403 -2.632 -0.419
C 4.086 2.188 0.151
N -1.325 -2.422 1.490
H 4.520 -0.775 -1.426
H 2.798 -1.447 0.202
C -1.573 -0.039 -0.211
H 0.619 2.079 0.506
H 1.611 0.729 2.954
C 3.111 1.806 1.067
C 2.623 0.497 1.094
H -2.831 -2.602 -0.004
H 5.351 1.556 -1.466
H -0.568 -0.029 2.314
H -2.196 -1.440 -1.710
H -2.320 1.925 0.412
H -2.610 -0.079 1.689
C 0.113 0.242 1.507
C -1.893 -0.389 -1.684
H -3.664 -0.294 0.310
H -3.345 0.066 -3.219
Cl -0.597 2.765 2.357
C -2.628 -2.070 0.938
H -1.023 -0.381 -3.657
SMILES: CC(C)[C@@]12CCNC[C@@H]1[C@@H](Cc1ccccc1)[C@H](Cl)C2